# Electron affinities of radicals (calculated, isolated molecules, 298.15 K, ±0.5 kcal/mol)

radical: anion | electron affinity (kcal/mol)
- [NH]C1C(=O)NC1CF: [NH-]C1C(=O)NC1CF | 36.5
- N[C]1C(=O)NC1CF: N[C-]1C(=O)NC1CF | 33.4